Relaxed molecules, calculated positions (Å). Atoms in the order of the SMILES, hydrogens last

# N[C@@H](Cc1ccc([N+](=O)[O-])cc1)B(O)O

Double bond: N8=O9
Aromatic bonds: C4:C5, C4:C12, C5:C6, C6:C7, C7:C11, C11:C12

{"atoms": ["N", "C", "C", "C", "C", "C", "C", "N", "O", "O", "C", "C", "B", "O", "O", "H", "H", "H", "H", "H", "H", "H", "H", "H", "H", "H"],
 "positions": [[1.856, 1.378, -0.579], [1.937, 0.184, 0.276], [1.023, -0.981, -0.141], [-0.429, -0.603, -0.108], [-1.123, -0.594, 1.106], [-2.45, -0.196, 1.171], [-3.079, 0.202, 0.0], [-4.48, 0.632, 0.058], [-5.037, 0.603, 1.145], [-5.005, 0.997, -0.985], [-2.427, 0.206, -1.222], [-1.099, -0.201, -1.264], [3.463, -0.229, 0.419], [3.785, -1.467, 0.88], [4.434, 0.663, 0.098], [0.949, 1.82, -0.502], [1.961, 1.117, -1.553], [1.623, 0.503, 1.277], [1.208, -1.824, 0.526], [1.295, -1.307, -1.149], [-0.619, -0.91, 2.01], [-3.0, -0.19, 2.099], [-2.954, 0.518, -2.109], [-0.578, -0.216, -2.212], [4.735, -1.584, 0.955], [4.008, 1.477, -0.198]]}

# C/N=C(\CCc1ccccc1)c1ccncc1

Double bond: N2=C3
Aromatic bonds: C6:C7, C6:C11, C7:C8, C8:C9, C9:C10, C10:C11, C12:C13, C12:C17, C13:C14, C14:N15, N15:C16, C16:C17

{"atoms": ["C", "N", "C", "C", "C", "C", "C", "C", "C", "C", "C", "C", "C", "C", "N", "C", "C", "H", "H", "H", "H", "H", "H", "H", "H", "H", "H", "H", "H", "H", "H", "H", "H"],
 "positions": [[0.83, -2.195, 1.218], [0.302, -1.906, -0.105], [-0.698, -1.125, -0.237], [-1.427, -0.421, 0.881], [-1.077, 1.079, 0.946], [0.372, 1.297, 1.282], [1.337, 1.353, 0.277], [2.686, 1.47, 0.594], [3.087, 1.537, 1.924], [2.132, 1.495, 2.934], [0.785, 1.375, 2.612], [-1.152, -0.855, -1.634], [-2.346, -0.2, -1.928], [-2.701, 0.004, -3.258], [-1.961, -0.382, -4.295], [-0.812, -1.005, -4.006], [-0.37, -1.262, -2.717], [1.629, -2.922, 1.119], [0.069, -2.612, 1.881], [1.236, -1.296, 1.685], [-2.503, -0.534, 0.744], [-1.177, -0.883, 1.835], [-1.706, 1.548, 1.704], [-1.311, 1.55, -0.009], [1.031, 1.296, -0.76], [3.422, 1.508, -0.196], [4.136, 1.627, 2.171], [2.435, 1.554, 3.97], [0.044, 1.338, 3.402], [-3.009, 0.149, -1.15], [-3.631, 0.507, -3.497], [-0.216, -1.315, -4.854], [0.563, -1.772, -2.536]]}

# O=C(CCCl)NCCCO

Double bond: O1=C2

{"atoms": ["O", "C", "C", "C", "Cl", "N", "C", "C", "C", "O", "H", "H", "H", "H", "H", "H", "H", "H", "H", "H", "H", "H"],
 "positions": [[-0.859, -0.318, -1.373], [-1.078, 0.264, -0.316], [-1.692, 1.648, -0.32], [-0.857, 2.596, -1.153], [0.718, 2.901, -0.361], [-0.818, -0.27, 0.892], [-0.238, -1.594, 1.059], [1.283, -1.589, 1.135], [1.945, -1.058, -0.128], [1.572, -1.79, -1.276], [-1.823, 2.043, 0.687], [-2.676, 1.556, -0.785], [-0.645, 2.164, -2.126], [-1.341, 3.56, -1.267], [-0.94, 0.315, 1.699], [-0.565, -2.193, 0.213], [-0.663, -2.03, 1.962], [1.611, -0.997, 1.993], [1.609, -2.618, 1.301], [1.719, 0.005, -0.254], [3.026, -1.148, -0.028], [0.712, -1.447, -1.551]]}